**Bonds broken and formed (computed, isolated molecules, 298.15 K, bond dissociation enthalpies in kcal/mol, machine-learned potential, ±0.5 kcal/mol)**

CCCCOC(C)=O + water (O) → methanol (CO) + CCCOC(C)=O; broken C-C in CCCCOC(C)=O 89.8, O-H in water (O) 118.6; formed C-O in methanol (CO) 91.8, C-H in CCCOC(C)=O 101.8; ΔH 208.4 - 193.6 = 14.8 kcal/mol

CCc1cc(C(C)(C)C)[nH]n1 + chlorine (ClCl) → CCc1cc(Cl)[nH]n1 + CC(C)(C)Cl; broken C-C in CCc1cc(C(C)(C)C)[nH]n1 106.9, Cl-Cl in chlorine (ClCl) 57.8; formed C-Cl in CCc1cc(Cl)[nH]n1 100.5, C-Cl in CC(C)(C)Cl 85.4; ΔH 164.7 - 185.9 = -21.2 kcal/mol